Calculated positions (Å) and forces (eV/Å, ±0.009), distorted molecules. Atoms in the order of the SMILES, hydrogens last

C#C[C@H]1C(=O)NC(=O)[C@H]1CF:

Energy above the relaxed shape: 5.535 eV

atom  x (Å)   y (Å)   z (Å)   Fx (eV/Å)  Fy (eV/Å)  Fz (eV/Å)
C1    2.824   -0.712  -0.609  -3.565     -0.807     0.365
C2    1.591   -0.854  -0.468  8.048      1.188      -1.306
C3    0.247   -0.806  -0.533  -6.341     -1.755     1.619
C4    -0.304  -1.299  0.826   2.075      -5.231     8.974
O5    0.309   -2.233  1.821   -3.331     5.278      -6.517
N6    -1.506  -0.659  1.292   5.104      -0.470     -4.666
C7    -1.624  0.335   0.360   -10.185    4.098      1.907
O8    -2.751  1.061   0.430   5.205      -2.552     -0.656
C9    -0.681  0.576   -0.739  5.378      -4.593     7.907
C10   0.199   1.678   -0.275  -2.019     3.836      -4.976
F11   0.713   1.694   0.922   -0.451     -0.736     3.091
H12   3.868   -0.849  -0.754  0.050      0.189      0.154
H13   -0.167  -1.686  -1.107  0.400      1.064      -0.390
H14   -2.037  -0.864  2.111   -0.195     0.069      0.261
H15   -1.106  0.447   -1.590  -2.487     0.667      -5.621
H16   1.088   1.695   -0.880  -0.066     0.497      -1.154
H17   -0.595  2.544   -0.515  2.380      -0.742     1.011

CC(C)(C)[C@H]1CCC=C[C@H]1C(=O)O:

Energy above the relaxed shape: 0.985 eV

atom  x (Å)   y (Å)   z (Å)   Fx (eV/Å)  Fy (eV/Å)  Fz (eV/Å)
C1    2.600   -0.208  0.012   -0.039     0.003      -0.010
C2    1.190   -0.614  0.455   -0.033     0.014      0.149
C3    0.896   -2.006  -0.105  -0.012     0.013      0.001
C4    1.189   -0.675  1.984   0.058      -0.036     0.011
C5    0.197   0.468   -0.038  0.394      -0.742     0.404
C6    0.019   0.532   -1.556  0.860      -0.821     1.565
C7    -0.553  1.865   -1.751  -2.280     0.113      -7.443
C8    -1.770  2.219   -1.067  -0.327     0.129      1.957
C9    -2.036  1.601   0.083   -0.581     0.009      0.329
C10   -1.194  0.476   0.636   0.042      0.083      0.000
C11   -1.968  -0.817  0.471   -0.032     -0.025     0.012
O12   -2.370  -1.278  -0.564  0.013      0.002      -0.016
O13   -2.200  -1.424  1.659   0.017      0.032      0.000
H14   2.855   0.784   0.389   0.006      0.010      0.007
H15   3.330   -0.915  0.405   0.016      -0.014     0.005
H16   2.703   -0.198  -1.072  0.006      0.000      -0.008
H17   0.885   -2.006  -1.195  0.002      -0.003     0.000
H18   -0.056  -2.404  0.241   0.006      0.006      -0.004
H19   1.675   -2.697  0.222   0.002      -0.003     -0.008
H20   1.377   0.312   2.413   -0.004     0.008      0.002
H21   0.247   -1.049  2.381   -0.010     -0.006     -0.006
H22   1.981   -1.342  2.326   -0.001     0.002      0.018
H23   0.636   1.425   0.275   0.017      -0.031     -0.016
H24   -0.615  -0.292  -1.881  -0.182     0.265      -0.065
H25   0.980   0.427   -2.059  -0.072     0.135      -0.019
H26   0.123   2.659   -1.919  1.025      0.846      0.551
H27   -0.965  1.814   -2.992  0.985      0.223      2.805
H28   -2.408  3.038   -1.379  0.235      -0.042     -0.185
H29   -2.894  1.901   0.673   -0.115     -0.158     -0.035
H30   -1.070  0.634   1.705   0.014      0.002      0.006
H31   -2.714  -2.217  1.456   -0.008     -0.010     -0.006